Computed reaction enthalpies from bond strengths (isolated molecules, 298.15 K, bond dissociation enthalpies in kJ/mol, machine-learned potential, ±2 kJ/mol)

CP(C)C(Cl)COC(F)(F)F + [H][H] (hydrogen) -> Cl (hydrogen chloride) + CP(C)CCOC(F)(F)F
Broken: Cl-C in CP(C)C(Cl)COC(F)(F)F 332, H-H in [H][H] (hydrogen) 435
Formed: Cl-H in Cl (hydrogen chloride) 431, C-H in CP(C)CCOC(F)(F)F 404
ΔH = 767 - 835 = -68 kJ/mol